Calculated isomers of C6H8BrClO (isolated molecules, 298.15 K, machine-learned potential, ±0.8 kJ/mol)

| isomer | relative enthalpy (kJ/mol) |
| --- | --- |
| C=C[C@@H](CCl)O/C=C\Br | 0 |
| C=C[C@@H](CCl)O/C=C/Br | 4 |